Conformers, calculated (gas phase, atoms numbered as in the SMILES, hydrogens last, ±0.4 kJ/mol):

**CP(C)[C@H]1CC[C@@H](C(F)(F)F)C[C@H](CN)C1**

conformer	shape	ΔE (kJ/mol)
1	C1-P2-C4-C5 57°; C6-C7-C8-F9 61°; C12-C13-C14-N15 175°; C13-C14-N15-H34 175°	0.0
2	C1-P2-C4-C5 78°; C6-C7-C8-F9 179°; C12-C13-C14-N15 58°; C13-C14-N15-H34 171°	1.0
3	C1-P2-C4-C5 71°; C6-C7-C8-F9 59°; C12-C13-C14-N15 55°; C13-C14-N15-H34 63°	1.3
4	C1-P2-C4-C5 -61°; C6-C7-C8-F9 -179°; C12-C13-C14-N15 -179°; C13-C14-N15-H34 -56°	4.0
5	C1-P2-C4-C5 71°; C6-C7-C8-F9 180°; C12-C13-C14-N15 170°; C13-C14-N15-H34 72°	5.0

**COC(=O)/C=C/[C@H](C=O)C(=O)O**

conformer	shape	ΔE (kJ/mol)
1	C1-O2-C3-O4 0°; O2-C3-C5-C6 179°; C5-C6-C7-C8 -113°; C6-C7-C8-O9 111°; C6-C7-C10-O11 67°	0.0
2	C1-O2-C3-O4 0°; O2-C3-C5-C6 177°; C5-C6-C7-C8 -110°; C6-C7-C8-O9 -122°; C6-C7-C10-O11 -142°	2.0
3	C1-O2-C3-O4 0°; O2-C3-C5-C6 -2°; C5-C6-C7-C8 -114°; C6-C7-C8-O9 113°; C6-C7-C10-O11 60°	2.1
4	C1-O2-C3-O4 0°; O2-C3-C5-C6 4°; C5-C6-C7-C8 103°; C6-C7-C8-O9 98°; C6-C7-C10-O11 77°	2.8
5	C1-O2-C3-O4 0°; O2-C3-C5-C6 -2°; C5-C6-C7-C8 -118°; C6-C7-C8-O9 -1°; C6-C7-C10-O11 11°	3.3

**C=C[C@H](O/C=C\C(N)=O)S(C)(=O)=O**

conformer	shape	ΔE (kJ/mol)
1	C1-C2-C3-O4 3°; C2-C3-O4-C5 160°; C3-O4-C5-C6 156°; C5-C6-C7-N8 166°; C6-C7-N8-H20 -13°	0.0
2	C1-C2-C3-O4 -6°; C2-C3-O4-C5 159°; C3-O4-C5-C6 165°; C5-C6-C7-N8 -2°; C6-C7-N8-H20 171°	0.5
3	C1-C2-C3-O4 -155°; C2-C3-O4-C5 159°; C3-O4-C5-C6 175°; C5-C6-C7-N8 0°; C6-C7-N8-H20 171°	7.1
4	C1-C2-C3-O4 -144°; C2-C3-O4-C5 77°; C3-O4-C5-C6 148°; C5-C6-C7-N8 -9°; C6-C7-N8-H20 -172°	7.9
5	C1-C2-C3-O4 -148°; C2-C3-O4-C5 108°; C3-O4-C5-C6 148°; C5-C6-C7-N8 -30°; C6-C7-N8-H20 -14°; hydrogen bond N8-H···O12 2.09 Å	8.8